## Bonds broken and formed, computed (gas phase, 298.15 K, bond dissociation enthalpies in kJ/mol, machine-learned potential, ±1.8 kJ/mol)

C=CC(F)(F)F + hydrogen bromide, Br → FC(F)(F)C=CBr + hydrogen, [H][H]
Broken: C-H in C=CC(F)(F)F 472.0, Br-H in hydrogen bromide, Br 364.7
Formed: C-Br in FC(F)(F)C=CBr 335.4, H-H in hydrogen, [H][H] 435.4
ΔH = 836.7 - 770.8 = 65.9 kJ/mol